Rocket cut from silver chloride, Ag21Cl21, computed:

Root-mean-square spreads of the atoms along three axes (Å): as cut 6.1 × 2.3 × 2.2, relaxed 4.3 × 2.2 × 1.9

Energy released: 19.2 eV, ±2%

* * *

Tree cut from table salt, Na13Cl13:

Root-mean-square spreads of the atoms along three axes (Å): as cut 3.4 × 2.5 × 2.3, relaxed 3.0 × 2.1 × 1.7

Energy released: 10.2 eV, ±2%